Geometry, calculated (gas phase, Å, at the energy minimum)

38
C10H14BrClFN5O4S2
H 0.1992 1.9699 -5.1001
F 1.4313 -1.1309 3.5805
C -1.0608 1.2824 -1.5867
C 0.7346 1.1064 3.2777
H -1.6215 -0.5812 -0.0549
C 1.5338 0.4272 0.2373
H 0.3964 -0.9339 -1.0413
H -1.7040 0.4656 -1.9327
H -1.6961 2.2545 0.0997
H 1.9446 -0.4472 -1.6908
Br 1.4255 2.5818 -2.1417
H 1.1912 2.0654 3.0441
H -1.3749 2.1914 -2.0925
N -1.7407 -3.3400 2.7820
H 1.2938 1.4795 0.3628
C -0.5197 -0.0649 1.7112
C -1.2128 -2.3669 1.9603
C 1.0757 -0.0840 -1.1440
H -1.1819 0.9975 -5.1141
O -1.1123 -1.1578 2.4837
S -1.2075 -4.3033 0.6273
C 1.5772 -0.0450 2.7562
O 1.6686 0.0849 -4.1584
C 0.9575 -0.3825 1.3957
C -1.5125 0.2777 0.6047
H 1.1008 -1.4437 1.2094
H 0.5811 1.0075 4.3501
O -0.5640 -0.8771 -3.6409
C 0.3692 0.9433 -2.0316
N -0.4386 1.4014 -4.5622
N -0.8658 -2.7190 0.7407
O -0.5091 1.0103 2.5869
H 2.6161 0.3390 0.2857
N -1.1447 1.4545 -0.1541
N -1.7971 -4.4700 2.1686
Cl 3.3014 0.3523 2.7556
H -2.4628 0.4159 1.1252
S 0.3288 0.2391 -3.6996
SMILES: NS(=O)(=O)[C@]1(Br)CC[C@@H]2[C@](Oc3nnsn3)(CNC1)OC[C@]2(F)Cl

17
C4H7F3O2Si
F 3.0918 0.1885 2.6448
H -0.2490 -1.4832 -2.3160
Si -1.6205 -1.0977 -1.9341
H -2.2869 -2.2259 -1.2635
H -0.3363 -0.8522 1.8690
H -2.5550 0.6226 -0.4391
H 0.7634 1.8104 -0.0398
O -0.9808 -0.8000 1.1542
F 2.6269 -0.7347 0.7565
C 2.5047 0.3784 1.4782
H -1.2270 1.2743 -1.3955
O 1.2157 0.7000 1.7104
F 3.1535 1.3436 0.8268
C 0.4585 0.9700 0.5587
C -1.5479 0.4141 -0.8078
H -2.3833 -0.7351 -3.1445
C -0.6277 0.2270 0.3416
SMILES: O/C(=C\OC(F)(F)F)C[SiH3]